Calculated geometry (isolated molecules, Å, at the energy minimum):

21
C8H9NO3
C 0.4687 -1.4725 -2.2157
C 1.3663 -1.2763 1.4416
H 1.9003 -2.5505 -0.1919
O -1.0286 2.1869 -1.0510
C 1.3233 -1.6935 0.1245
H -1.6430 2.5677 -1.6920
C 0.5286 -1.0072 -0.7906
C -0.8069 1.6286 1.6735
H 0.5836 -0.6452 -2.9127
H -0.3389 2.5572 1.3371
H -0.4957 -1.9288 -2.4283
O -1.7164 0.3506 -2.1240
H -1.8419 1.6475 1.3310
C -0.1749 0.1077 -0.3155
N 0.6789 -0.2280 1.8967
H -0.1117 0.8939 3.2891
C -0.0722 0.4617 1.0398
C -1.0535 0.8556 -1.2542
H 1.2553 -2.2005 -2.3991
H 1.9726 -1.8004 2.1684
O -0.7938 1.5452 3.0732
SMILES: Cc1ccnc(CO)c1C(=O)O